Calculated electron affinities of radicals (gas phase, 298.15 K, from a machine-learned potential, ±1.9 kJ/mol):

radical: anion; electron affinity (kJ/mol)
O=CC1CCC[N]C1: O=CC1CCC[N-]C1; 114
C=CC([O])[Si](C)(C)C: C=CC([O-])[Si](C)(C)C; 170
O=C[C]1CCCNC1: O=C[C-]1CCCNC1; 171
[CH2]C(=O)Nc1ncno1: [CH2-]C(=O)Nc1ncno1; 229